## Calculated bond strengths (gas phase, 298.15 K, ±2 kJ/mol)

### O=C(O)c1cc2cccc(Br)c2[nH]1

bond,radicals formed,bond dissociation enthalpy (kJ/mol)
C-Br,O=C(O)c1cc2ccc[c]c2[nH]1 + [Br],351.5
N-H,O=C(O)C1=Cc2cccc(Br)c2[N]1 + [H],403.7
C-O,O=[C]c1cc2cccc(Br)c2[nH]1 + [OH],461.4
O-H,[O]C(=O)c1cc2cccc(Br)c2[nH]1 + [H],467.7
C-H,O=C(O)c1cc2c[c]cc(Br)c2[nH]1 + [H],474.1
C-H,O=C(O)c1cc2[c]ccc(Br)c2[nH]1 + [H],476.7
C-H,O=C(O)c1cc2cc[c]c(Br)c2[nH]1 + [H],478.1
C-C,O=[C]O + Brc1cccc2c[c][nH]c12,482.1
C-H,O=C(O)c1[c]c2cccc(Br)c2[nH]1 + [H],505.6

### CS(=O)(=O)C1CCN(S)C1

bond,radicals formed,bond dissociation enthalpy (kJ/mol)
N-S,CS(=O)(=O)C1CC[N]C1 + [SH],253.5
C-S,C[S](=O)=O + SN1C[CH]CC1,294.8
S-H,CS(=O)(=O)C1CCN([S])C1 + [H],296.3
C-S,[CH3] + O=[S](=O)C1CCN(S)C1,301.7
C-H,CS(=O)(=O)C1[CH]N(S)CC1 + [H],374.5
C-H,CS(=O)(=O)C1C[CH]N(S)C1 + [H],387.2
C-H,CS(=O)(=O)C1[CH]CN(S)C1 + [H],405.9
C-H,CS(=O)(=O)[C]1CCN(S)C1 + [H],409.5
C-H,[CH2]S(=O)(=O)C1CCN(S)C1 + [H],434.9

### CC(=O)CCC(C)NC(C)=O

bond,radicals formed,bond dissociation enthalpy (kJ/mol)
C-C,CC(=O)CC[CH]NC(C)=O + [CH3],347.2
C-C,[CH2]CC(C)=O + C[CH]NC(C)=O,359.0
C-C,[CH3] + CC(=O)NC(C)CC[C]=O,359.4
C-C,C[C]=O + [CH2]CC(C)NC(C)=O,359.7
C-C,[CH2]C(C)=O + [CH2]C(C)NC(C)=O,363.6
C-C,CC(=O)CCC(C)N[C]=O + [CH3],368.1
C-H,CC(=O)[CH]CC(C)NC(C)=O + [H],379.8
C-H,C[C](CCC(C)=O)NC(C)=O + [H],394.4
C-H,[CH2]C(=O)CCC(C)NC(C)=O + [H],403.7
C-N,CC(=O)CCC(C)[NH] + C[C]=O,408.8
C-H,[CH2]C(=O)NC(C)CCC(C)=O + [H],410.5
C-N,C[CH]CCC(C)=O + CC([NH])=O,411.8
C-H,CC(=O)C[CH]C(C)NC(C)=O + [H],416.5
C-H,[CH2]C(CCC(C)=O)NC(C)=O + [H],425.7
N-H,CC(=O)CCC(C)[N]C(C)=O + [H],448.6